Computed isomers (isolated molecules, 298.15 K, ±1 kJ/mol)

C2N4OS

isomer       relative enthalpy (kJ/mol)
N#COc1nnsn1  0.0
N#COc1nnns1  72.0

C7H8FNO4

isomer                              relative enthalpy (kJ/mol)
CC(=O)O[C@@H]1C(=O)NC(=O)[C@@H]1CF  5.8
CC(=O)O[C@@H]1C(=O)NC(=O)[C@H]1CF   0.0

C10H18N2O

isomer                               relative enthalpy (kJ/mol)
NC(=O)[C@@H]1C[C@H]2CCCCN[C@H]2C1    6.1
NC(=O)[C@@H]1C[C@H]2CCCCN[C@@H]2C1   0.0
NC(=O)[C@@H]1C[C@@H]2CCCCN[C@@H]2C1  2.2
NC(=O)[C@@H]1C[C@@H]2CCCCN[C@H]2C1   9.2

C14H18O2

isomer                               relative enthalpy (kJ/mol)
CC(C)[C@@H]1C[C@@H](Cc2ccccc2)OC1=O  0.0
CC(C)[C@@H]1C[C@H](Cc2ccccc2)OC1=O   0.9

C6H10BrNO2

isomer                      relative enthalpy (kJ/mol)
CN(C)[C@@H](O)/C=C\C(=O)Br  8.1
CN(C)[C@@H](O)/C=C/C(=O)Br  0.0

C12H22BrFN2O3

isomer                                             relative enthalpy (kJ/mol)
CCO[C@@H]1C[C@@]2(OC)CCC[C@@](F)(OCBr)[C@]2(N)N1   26.4
CCO[C@@H]1C[C@@]2(OC)CCC[C@@](F)(OCBr)[C@@]2(N)N1  0.0
CCO[C@@H]1C[C@@]2(OC)CCC[C@](F)(OCBr)[C@@]2(N)N1   4.2
CCO[C@@H]1C[C@@]2(OC)CCC[C@](F)(OCBr)[C@]2(N)N1    41.5

C7H12ClNS

isomer                               relative enthalpy (kJ/mol)
C[C@@H]1[C@@H]2CCS[C@H]2N[C@H]1Cl    55.4
C[C@@H]1[C@H]2CCS[C@@H]2N[C@@H]1Cl   53.1
C[C@@H]1[C@@H]2CCS[C@@H]2N[C@H]1Cl   0.0
C[C@@H]1[C@@H]2CCS[C@@H]2N[C@@H]1Cl  5.3

C15H21N5OS2

isomer                                                 relative enthalpy (kJ/mol)
CS[C@@H]1CCC[C@@H]2[C@@H](CSc3nnnc4nonc34)CCC[C@@H]21  2.6
CS[C@@H]1CCC[C@@H]2[C@H](CSc3nnnc4nonc34)CCC[C@H]21    8.1
CS[C@@H]1CCC[C@@H]2[C@H](CSc3nnnc4nonc34)CCC[C@@H]21   9.9
CS[C@@H]1CCC[C@@H]2[C@@H](CSc3nnnc4nonc34)CCC[C@H]21   0.0